**Electron affinities of radicals (computed, gas phase, 298.15 K, ±0.02 eV)**

radical	anion	electron affinity (eV)
[C]#CCCOC(=O)OC	[C-]#CCCOC(=O)OC	3.118
[C]#CCCOC(=O)OCC#CC	[C-]#CCCOC(=O)OCC#CC	3.123
[C]#CCCOC(=O)OCc1ccc(C)cc1	[C-]#CCCOC(=O)OCc1ccc(C)cc1	3.249
[C]#CCCOC(=O)OC[Si](C)(C)C	[C-]#CCCOC(=O)OC[Si](C)(C)C	3.293
[O]C(=O)OCc1ccco1	O=C([O-])OCc1ccco1	3.820
[O]C(=O)OCc1ccncc1	O=C([O-])OCc1ccncc1	4.029